Conformers of N#CCC(=O)/C=C(/O)Cc1ccccc1 (computed, isolated molecules, atoms numbered as in the SMILES, hydrogens last, ±0.004 eV)

conformer	shape	energy above the lowest (eV)
1	C2-C3-C4-O5 165°; C3-C4-C6-C7 178°; C6-C7-O8-H19 -2°; C6-C7-C9-C10 96°; C7-C9-C10-C11 77°	0.000
2	C2-C3-C4-O5 167°; C3-C4-C6-C7 -176°; C6-C7-O8-H19 -179°; C6-C7-C9-C10 175°; C7-C9-C10-C11 -88°	0.008
3	C2-C3-C4-O5 154°; C3-C4-C6-C7 178°; C6-C7-O8-H19 176°; C6-C7-C9-C10 -166°; C7-C9-C10-C11 82°	0.009
4	C2-C3-C4-O5 150°; C3-C4-C6-C7 175°; C6-C7-O8-H19 172°; C6-C7-C9-C10 -150°; C7-C9-C10-C11 80°	0.011